Geometry and vibrations of CSCC[C@H](C)Cl, C5H11ClS, calculated (gas phase, Å, at the energy minimum)

18
CSCC[C@H](C)Cl C5H11ClS
C 0.24 -0.48 1.44
H 0.01 1.49 -2.22
H 1.16 -0.91 1.83
C -0.67 1.26 -0.20
H -1.47 0.56 -0.43
H 1.29 1.22 0.65
H 1.14 -3.04 0.46
H 0.46 -2.25 -0.99
C -0.35 2.12 -1.40
H 0.98 -0.04 -0.53
H 0.43 2.84 -1.15
S -0.87 -1.83 1.00
H -1.23 2.66 -1.74
H -0.30 -3.70 -0.33
Cl -1.33 2.30 1.11
C 0.54 0.50 0.31
C 0.22 -2.78 -0.07
H -0.25 0.04 2.26

Vibrational wavenumbers, cm⁻¹: 35, 60, 123, 164, 188, 247, 285, 314, 352, 397, 502, 632, 679, 749, 806, 906, 933, 974, 1002, 1012, 1079, 1112, 1146, 1186, 1246, 1302, 1326, 1345, 1359, 1405, 1417, 1464, 1472, 1482, 1493, 1495, 1505, 3028, 3040, 3041, 3054, 3073, 3102, 3115, 3120, 3126, 3140, 3144
Zero-point energy: 401.8 kJ/mol
Entropy at 298.15 K (vibrations below 60 cm^-1 counted as 60): 403.3 J/(mol K)
Rotational constants (GHz): 3.048, 0.897, 0.787